Computed positions (Å), relaxed molecules. Atoms in the order of the SMILES, hydrogens last

O[C@H]1N[C@H]1Oc1ccccc1

Bonds of each atom but hydrogen, with their lengths:
O1: C2 1.374, H12 0.963
C2: O1 1.374, N3 1.462, C4 1.469, H13 1.080
N3: C2 1.462, C4 1.462, H14 1.012
C4: C2 1.469, N3 1.462, O5 1.386, H15 1.084
O5: C4 1.386, C6 1.373
C6: O5 1.373, C7 1.391, C11 1.392
C7: C6 1.391, C8 1.393, H16 1.078
C8: C7 1.393, C9 1.388, H17 1.080
C9: C8 1.388, C10 1.393, H18 1.081
C10: C9 1.393, C11 1.386, H19 1.080
C11: C6 1.392, C10 1.386, H20 1.080

Angles: O1–C2–N3 118°, O1–C2–C4 122°, N3–C2–C4 60°, C2–N3–C4 60°, C2–C4–N3 60°, C2–C4–O5 115°, N3–C4–O5 115°, C4–O5–C6 117°, O5–C6–C7 124°, O5–C6–C11 116°, C7–C6–C11 121°, C6–C7–C8 119°, C7–C8–C9 121°, C8–C9–C10 119°, C9–C10–C11 120°, C6–C11–C10 120°

atom x y z
O1 0.434 -2.849 2.304
C2 0.229 -1.552 2.707
N3 1.134 -0.527 2.190
C4 -0.270 -0.526 1.782
O5 -0.510 -0.966 0.490
C6 -0.333 -0.054 -0.521
C7 0.209 1.213 -0.332
C8 0.337 2.065 -1.427
C9 -0.061 1.660 -2.693
C10 -0.596 0.386 -2.867
C11 -0.735 -0.471 -1.787
H12 0.521 -2.841 1.345
H13 -0.058 -1.513 3.747
H14 1.337 0.193 2.872
H15 -0.924 0.273 2.111
H16 0.546 1.530 0.642
H17 0.758 3.049 -1.280
H18 0.043 2.328 -3.536
H19 -0.910 0.060 -3.848
H20 -1.153 -1.460 -1.902

COc1ccc(CSCOC(C)=O)cc1

Bonds of each atom but hydrogen, with their lengths:
C1: O2 1.414, H16 1.084, H17 1.090, H18 1.092
O2: C1 1.414, C3 1.360
C3: O2 1.360, C4 1.398, C15 1.390
C4: C3 1.398, C5 1.383, H19 1.080
C5: C4 1.383, C6 1.399, H20 1.082
C6: C5 1.399, C7 1.508, C14 1.387
C7: C6 1.508, S8 1.813, H21 1.090, H22 1.091
S8: C7 1.813, C9 1.791
C9: S8 1.791, O10 1.429, H23 1.086, H24 1.086
O10: C9 1.429, C11 1.353
C11: O10 1.353, C12 1.496, O13 1.203
C12: C11 1.496, H25 1.090, H26 1.084, H27 1.087
O13: C11 1.203
C14: C6 1.387, C15 1.397, H28 1.082
C15: C3 1.390, C14 1.397, H29 1.078

Angles: C1–O2–C3 117°, O2–C3–C4 116°, O2–C3–C15 125°, C4–C3–C15 120°, C3–C4–C5 120°, C4–C5–C6 121°, C5–C6–C7 122°, C5–C6–C14 118°, C7–C6–C14 120°, C6–C7–S8 116°, C7–S8–C9 101°, S8–C9–O10 113°, C9–O10–C11 116°, O10–C11–C12 110°, O10–C11–O13 124°, C12–C11–O13 126°, C6–C14–C15 122°, C3–C15–C14 119°

atom x y z
C1 -3.614 -1.826 -1.051
O2 -3.343 -0.517 -0.591
C3 -2.170 -0.330 0.071
C4 -1.919 0.975 0.506
C5 -0.749 1.269 1.182
C6 0.201 0.276 1.443
C7 1.456 0.567 2.226
S8 2.326 2.096 1.787
C9 3.173 1.592 0.292
O10 2.290 1.427 -0.819
C11 2.035 0.154 -1.201
C12 0.981 0.134 -2.262
O13 2.577 -0.811 -0.730
C14 -0.059 -1.013 1.001
C15 -1.236 -1.330 0.318
H16 -4.585 -1.780 -1.531
H17 -3.650 -2.537 -0.225
H18 -2.864 -2.152 -1.775
H19 -2.655 1.738 0.300
H20 -0.558 2.286 1.498
H21 2.155 -0.265 2.146
H22 1.219 0.697 3.283
H23 3.847 2.406 0.041
H24 3.725 0.671 0.454
H25 0.029 0.395 -1.800
H26 0.919 -0.860 -2.691
H27 1.199 0.874 -3.028
H28 0.673 -1.792 1.168
H29 -1.396 -2.342 -0.016